Distorted molecules: computed positions (Å), displacements from the relaxed shape (Å), forces (eV/Å, ±0.009) and work on the way back, half of force times distance (eV); atoms in the order of the SMILES, hydrogens last

O=C(O)CNC(=S)NC(F)F:

atom x y z dx dy dz Fx Fy Fz work
O1 0.585 -2.925 -0.143 -0.010 0.070 -0.026 -1.803 -3.264 3.603 0.152
C2 1.043 -2.364 -1.044 -0.032 -0.023 -0.037 0.707 3.321 -1.189 0.028
O3 1.794 -2.828 -1.975 -0.035 0.025 0.011 1.266 -0.132 -2.123 0.035
C4 0.879 -0.917 -1.194 -0.027 -0.062 -0.029 1.708 2.832 0.100 0.112
N5 0.096 -0.394 -0.136 -0.023 -0.017 -0.073 -1.117 -1.535 1.979 0.046
C6 -0.233 0.877 0.037 0.033 -0.030 -0.012 -1.080 1.829 1.315 0.053
S7 0.238 2.065 -1.049 0.077 -0.005 0.002 -0.329 -0.373 0.501 0.011
N8 -1.030 1.142 1.231 0.022 0.003 0.081 1.716 1.279 -4.430 0.159
C9 -1.445 2.453 1.624 0.008 0.026 0.071 0.637 -0.956 -4.115 0.156
F10 -0.604 2.939 2.469 0.034 0.026 -0.056 1.303 1.159 2.853 0.043
F11 -2.660 2.359 2.095 0.021 0.021 -0.019 -1.590 0.058 1.558 0.031
H12 1.928 -3.747 -1.839 0.037 0.056 -0.011 0.213 -1.474 0.159 0.038
H13 0.494 -0.643 -2.144 0.068 0.003 -0.021 -0.642 0.093 -0.977 0.011
H14 1.850 -0.329 -1.164 -0.035 0.047 0.033 -0.554 -1.107 -0.222 0.020
H15 -0.093 -1.091 0.610 0.115 -0.005 0.034 0.003 0.727 -0.800 0.015
H16 -1.112 0.419 1.850 0.021 -0.004 -0.004 -0.391 -1.913 1.938 0.004
H17 -1.448 3.144 0.773 0.007 0.032 0.060 -0.047 -0.544 -0.148 0.013

Sum of the work: 0.929 eV. Energy above the relaxed shape: 0.918 eV

[N-]=[N+]=Nc1ccccn1:

atom x y z dx dy dz Fx Fy Fz work
N1 3.524 0.233 1.681 -0.015 0.024 0.007 -2.816 0.263 -3.175 -0.013
N2 2.783 0.376 0.780 -0.046 -0.005 -0.037 4.949 -0.454 5.264 0.210
N3 2.182 0.666 -0.222 0.023 0.037 -0.020 -2.782 -0.363 -1.307 0.026
C4 0.790 0.238 -0.099 -0.013 -0.008 0.003 0.321 0.864 -1.064 0.007
C5 -0.014 0.513 -1.221 -0.014 0.023 -0.004 0.473 -0.830 2.035 0.017
C6 -1.327 0.152 -1.118 0.002 0.030 0.023 -1.972 -0.136 -1.410 0.020
C7 -1.820 -0.472 0.020 -0.013 -0.006 -0.008 2.085 0.242 0.703 0.017
C8 -0.899 -0.683 1.067 0.020 -0.024 -0.007 -1.550 0.068 -0.368 0.015
N9 0.363 -0.308 1.030 -0.009 0.004 0.009 1.087 0.166 -0.447 0.007
H10 0.427 0.947 -2.055 0.001 -0.002 0.042 0.503 0.704 -1.334 0.028
H11 -2.039 0.310 -1.970 -0.050 0.019 0.011 0.887 -0.026 0.838 0.018
H12 -2.823 -0.766 0.104 0.015 0.001 -0.023 -1.056 -0.339 0.122 0.009
H13 -1.217 -1.130 1.994 0.027 -0.019 -0.007 -0.127 -0.161 0.139 0.001

Sum of the work: 0.362 eV. Energy above the relaxed shape: 0.369 eV

C=C[C@H](O/C=C/c1ccccc1)[N+](=O)[O-]:

atom x y z dx dy dz Fx Fy Fz work
C1 1.710 0.659 -4.520 0.042 0.031 0.015 -1.388 -1.012 -2.782 0.066
C2 2.118 0.810 -3.310 0.028 -0.057 -0.013 1.342 2.087 1.248 0.049
C3 1.402 0.399 -2.131 0.034 0.048 -0.030 -4.315 -3.406 -0.619 0.146
O4 1.229 1.356 -1.196 -0.064 0.011 -0.045 1.406 0.981 0.258 0.045
C5 0.555 1.057 -0.062 0.050 -0.047 -0.006 -1.952 0.611 1.741 0.068
C6 -0.130 -0.090 0.207 0.013 -0.062 -0.030 0.013 2.775 1.016 0.101
C7 -1.007 -0.154 1.419 -0.030 0.025 -0.018 1.178 -4.282 0.179 0.073
C8 -1.118 -1.509 2.015 0.033 -0.055 0.032 -2.075 5.387 0.814 0.169
C9 -1.915 -1.647 3.146 -0.002 -0.008 0.015 -0.031 -0.145 -0.428 0.003
C10 -2.605 -0.592 3.745 -0.088 -0.041 -0.006 2.717 2.473 -2.708 0.162
C11 -2.371 0.726 3.245 -0.008 0.005 0.038 0.450 -3.793 -1.313 0.036
C12 -1.639 0.863 2.050 -0.031 -0.042 -0.007 -0.534 0.328 1.446 0.004
N13 2.170 -0.801 -1.618 -0.011 0.036 -0.067 -2.100 -4.445 -0.966 0.036
O14 1.884 -2.044 -1.905 0.061 -0.101 0.017 -0.058 3.766 -0.060 0.192
O15 3.022 -0.519 -0.883 -0.104 0.070 -0.051 3.469 0.981 2.626 0.213
H16 0.792 0.091 -4.650 0.024 0.033 0.071 0.032 0.140 -0.304 0.008
H17 2.212 0.985 -5.438 -0.003 -0.010 -0.048 -0.033 -0.056 0.710 0.017
H18 2.978 1.392 -3.072 -0.012 -0.039 0.016 0.794 0.245 0.035 0.009
H19 0.381 -0.124 -2.329 -0.020 -0.037 0.014 1.462 1.008 -0.247 0.035
H20 0.433 1.979 0.640 -0.052 0.004 0.061 0.571 -1.815 -1.533 0.065
H21 -0.061 -0.914 -0.444 -0.018 -0.006 -0.061 -0.028 -1.076 -0.429 -0.017
H22 -0.713 -2.231 1.449 -0.036 0.070 -0.058 1.445 -2.882 -1.251 0.091
H23 -2.069 -2.600 3.584 -0.037 0.032 0.043 0.036 -0.912 0.169 0.012
H24 -3.148 -0.711 4.594 -0.037 -0.018 -0.048 -1.570 -0.541 2.207 0.019
H25 -2.861 1.531 3.650 -0.016 -0.038 -0.021 -0.919 1.817 0.936 0.037
H26 -1.561 1.817 1.652 -0.034 -0.076 0.027 0.088 1.767 -0.745 0.079

Sum of the work: 1.718 eV. Energy above the relaxed shape: 1.752 eV

CC(C)(C)CS(=O)(=O)O:

atom x y z dx dy dz Fx Fy Fz work
C1 1.680 0.037 0.475 0.026 -0.012 0.019 -3.014 -0.790 -4.870 0.081
C2 0.189 0.594 0.314 -0.019 0.060 -0.061 1.371 -6.619 2.186 0.278
C3 -0.454 0.171 1.632 0.066 -0.062 -0.051 -3.276 5.645 -0.488 0.271
C4 0.177 1.951 0.096 -0.027 -0.096 -0.048 -0.361 7.505 1.863 0.400
C5 -0.517 -0.046 -0.856 0.004 0.023 -0.020 -2.474 -1.190 1.865 0.037
S6 -0.755 -1.837 -0.859 -0.071 -0.003 0.023 7.685 1.899 -2.708 0.307
O7 0.539 -2.470 -1.089 -0.048 -0.026 0.018 -1.210 0.751 0.201 -0.021
O8 -1.523 -2.276 0.149 0.005 -0.013 -0.024 -4.192 -1.825 5.241 0.062
O9 -1.519 -1.976 -2.143 0.000 0.024 0.088 -1.686 -0.469 -3.243 0.148
H10 2.126 0.305 -0.510 -0.064 0.052 -0.038 0.394 -0.523 0.744 0.040
H11 2.110 0.544 1.210 -0.055 -0.030 -0.055 1.982 2.034 3.156 0.172
H12 1.667 -1.036 0.631 -0.048 -0.017 -0.020 0.170 0.032 -0.058 0.004
H13 -0.482 -0.794 1.895 0.017 0.032 -0.032 0.408 -3.574 0.660 0.064
H14 -0.058 0.817 2.433 -0.015 0.033 -0.062 0.108 -0.500 -0.171 0.004
H15 -1.594 0.506 1.592 -0.029 -0.037 -0.039 1.953 -0.674 0.111 0.018
H16 -0.840 2.459 0.052 -0.026 0.023 -0.040 0.835 -0.953 0.015 0.022
H17 0.667 2.252 -0.800 -0.054 -0.055 -0.020 0.568 0.186 -0.815 0.012
H18 0.692 2.578 0.968 -0.022 0.031 0.001 -0.783 -1.407 -1.661 0.014
H19 -1.572 0.333 -0.867 -0.028 0.028 0.026 0.803 -0.154 -0.234 0.016
H20 -0.039 0.155 -1.746 -0.037 -0.038 0.013 0.976 0.508 -2.070 0.041
H21 -0.926 -2.294 -2.844 -0.007 0.055 0.056 -0.256 0.118 0.277 -0.012

Sum of the work: 1.959 eV. Energy above the relaxed shape: 1.860 eV

C=C[C@H](CC(=O)O)O/C=C\CC(=O)O:

atom x y z dx dy dz Fx Fy Fz work
C1 1.739 -3.348 1.108 -0.041 0.016 -0.021 9.811 -3.669 6.679 0.301
C2 0.766 -3.011 0.516 0.040 -0.056 0.087 -8.917 5.871 -7.635 0.675
C3 0.661 -1.698 -0.327 0.026 -0.014 0.031 -1.428 -0.060 -1.649 0.044
C4 1.798 -0.727 -0.213 -0.031 0.023 -0.026 2.137 -2.715 3.173 0.106
C5 1.622 0.499 -0.880 0.063 -0.021 0.072 -2.196 4.186 -5.582 0.314
O6 1.539 0.623 -2.140 0.001 0.033 0.014 0.626 -0.806 3.524 -0.012
O7 1.323 1.563 -0.104 0.047 0.021 0.030 0.577 -1.121 0.887 -0.015
O8 -0.564 -0.996 0.035 -0.001 0.021 -0.030 -0.114 -0.393 -0.922 -0.010
C9 -1.252 -0.360 -1.033 -0.001 0.014 -0.111 0.503 1.975 6.265 0.334
C10 -1.904 0.766 -0.674 0.024 0.016 0.030 -0.568 -2.452 -4.177 0.089
C11 -1.976 1.464 0.559 -0.027 -0.012 -0.041 0.399 -0.904 2.274 0.047
C12 -1.558 2.819 0.373 -0.014 -0.102 -0.090 0.349 6.203 2.651 0.438
O13 -0.796 3.403 -0.355 0.019 0.023 0.030 0.112 -1.597 -0.908 0.031
O14 -2.116 3.699 1.394 -0.043 0.017 -0.041 -0.545 -2.920 -0.630 0.000
H15 1.763 -4.265 1.705 0.003 0.041 0.049 0.165 0.235 -0.330 0.003
H16 2.640 -2.734 1.158 -0.046 0.045 -0.043 -0.190 -0.235 0.071 0.002
H17 -0.124 -3.538 0.352 0.045 0.026 -0.037 -1.107 -1.001 0.358 0.045
H18 0.530 -1.891 -1.444 -0.004 0.034 -0.023 0.357 -0.434 1.285 0.023
H19 2.710 -1.236 -0.544 -0.007 -0.014 0.060 -0.124 0.169 -0.326 0.011
H20 1.977 -0.565 0.866 -0.005 -0.032 -0.001 -0.175 0.197 -0.380 0.003
H21 0.896 2.279 -0.587 0.009 0.016 0.069 0.030 -0.019 -0.595 0.021
H22 -1.230 -0.811 -1.928 -0.002 0.040 -0.033 0.069 -1.389 -3.094 -0.023
H23 -2.478 1.141 -1.522 0.010 -0.016 0.012 -0.017 0.306 0.284 0.001
H24 -2.903 1.451 1.116 0.027 0.005 0.040 -0.633 0.073 -0.412 0.017
H25 -1.312 1.025 1.317 -0.070 0.007 0.023 0.341 0.110 -0.282 0.015
H26 -1.721 4.560 1.333 0.008 -0.015 0.032 0.539 0.389 -0.528 0.009

Sum of the work: 2.466 eV. Energy above the relaxed shape: 2.372 eV